**Tautomeric equilibria, calculated (isolated molecules, 298.15 K, machine-learned potential, ±0.3 kcal/mol)**

{"tautomer_a": "Cc1n[nH]nc1Br", "tautomer_b": "Cc1nn[nH]c1Br", "delta_h_a_to_b_kcal_per_mol": 5.0, "delta_g_a_to_b_kcal_per_mol": 4.8, "b_at_equilibrium": "<1"}